Enthalpies of homolysis (computed, isolated molecules, 298.15 K, machine-learned potential, ±2 kJ/mol):

OCC1CCCC(O)O1

| bond | radicals formed | enthalpy of homolysis (kJ/mol) |
| --- | --- | --- |
| C-O | hydroxyl radical, [OH] + [CH2]C1CCCC(O)O1 | 403.8 |
| C-C | [CH2]O + OC1CCC[CH]O1 | 364.7 |
| C-O | OCC1CCC[CH]O1 + hydroxyl radical, [OH] | 417.7 |
| O-H | [O]CC1CCCC(O)O1 + hydrogen atom, [H] | 445.8 |
| C-H | O[CH]C1CCCC(O)O1 + hydrogen atom, [H] | 403.1 |
| C-H | OC[C]1CCCC(O)O1 + hydrogen atom, [H] | 404.6 |
| C-H | OCC1[CH]CCC(O)O1 + hydrogen atom, [H] | 422.5 |
| C-H | OCC1C[CH]CC(O)O1 + hydrogen atom, [H] | 418.3 |
| C-H | OCC1CC[CH]C(O)O1 + hydrogen atom, [H] | 424.7 |
| C-H | OCC1CCC[C](O)O1 + hydrogen atom, [H] | 396.6 |
| O-H | [O]C1CCCC(CO)O1 + hydrogen atom, [H] | 443.4 |

CCc1ccncc1OC(C)=O

| bond | radicals formed | enthalpy of homolysis (kJ/mol) |
| --- | --- | --- |
| C-C | methyl radical, [CH3] + [CH2]c1ccncc1OC(C)=O | 332.1 |
| C-C | ethyl radical, [CH2]C + CC(=O)Oc1[c]ccnc1 | 435.4 |
| C-O | CCc1[c]cncc1 + CC([O])=O | 419.2 |
| C-O | CCc1ccncc1[O] + acetyl radical, C[C]=O | 315.7 |
| C-C | CCc1ccncc1O[C]=O + methyl radical, [CH3] | 393.5 |
| C-H | [CH2]Cc1ccncc1OC(C)=O + hydrogen atom, [H] | 425.8 |
| C-H | C[CH]c1ccncc1OC(C)=O + hydrogen atom, [H] | 370.8 |
| C-H | CCc1[c]cncc1OC(C)=O + hydrogen atom, [H] | 472.0 |
| C-H | CCc1c[c]ncc1OC(C)=O + hydrogen atom, [H] | 452.6 |
| C-H | CCc1ccn[c]c1OC(C)=O + hydrogen atom, [H] | 451.3 |
| C-H | [CH2]C(=O)Oc1cnccc1CC + hydrogen atom, [H] | 412.3 |